**Calculated vibrations of CCO[C@@H]1CC[C@@H]2CN[C@@H](C(C)=O)[C@@]2(/C(Cl)=N/O)O1, C12H19ClN2O4 (gas phase, harmonic)**

Harmonic vibrations (cm^-1): 46, 55, 65, 83, 92, 101, 116, 141, 154, 171, 179, 206, 218, 232, 262, 270, 272, 305, 326, 353, 364, 401, 416, 439, 455, 492, 528, 553, 576, 606, 617, 623, 651, 687, 738, 806, 826, 843, 865, 890, 902, 904, 960, 976, 984, 988, 1001, 1031, 1042, 1083, 1092, 1095, 1110, 1128, 1140, 1156, 1167, 1178, 1192, 1205, 1215, 1217, 1243, 1264, 1298, 1308, 1339, 1352, 1378, 1384, 1386, 1389, 1397, 1402, 1410, 1412, 1441, 1450, 1463, 1474, 1483, 1487, 1493, 1508, 1510, 1524, 1532, 1685, 1785, 3007, 3037, 3040, 3041, 3048, 3054, 3059, 3061, 3071, 3089, 3107, 3108, 3116, 3127, 3129, 3134, 3163, 3574, 3829
Zero-point energy: 828 kJ/mol
Entropy at 298.15 K (vibrations below 60 cm^-1 counted as 60): 586.8 J/(mol K)
Rotational constants (GHz): 0.485, 0.307, 0.291